Conformers, calculated (isolated molecules, atoms numbered as in the SMILES, hydrogens last, ±0.004 eV):

NN[C@@H]1CCN[C@@H]2CCC[C@](C#Cc3ncno3)(C(N)=O)[C@H]12:

conformer	shape	ΔE (eV)
1	H23-N1-N2-C3 -152°; N1-N2-C3-C4 -160°; C10-C11-C19-N20 139°; C11-C19-N20-H40 173°; N2 on C3 equatorial; C8 on C7 equatorial; C11 on C22 axial; N6 on C7 axial; C12 on C11 equatorial; C19 on C11 axial; C3 on C22 equatorial; hydrogen bond N6-H···O21 2.17 Å	0.000
2	H23-N1-N2-C3 84°; N1-N2-C3-C4 -68°; C10-C11-C19-N20 139°; C11-C19-N20-H40 22°; N2 on C3 equatorial; C8 on C7 equatorial; C11 on C22 axial; N6 on C7 axial; C12 on C11 equatorial; C19 on C11 axial; C3 on C22 equatorial; hydrogen bond N6-H···O21 2.18 Å	0.053
3	H23-N1-N2-C3 -85°; N1-N2-C3-C4 -67°; C10-C11-C19-N20 142°; C11-C19-N20-H40 172°; N2 on C3 equatorial; C8 on C7 equatorial; C11 on C22 axial; N6 on C7 axial; C12 on C11 equatorial; C19 on C11 axial; C3 on C22 equatorial; hydrogen bond N6-H···O21 2.23 Å	0.070
4	H23-N1-N2-C3 -94°; N1-N2-C3-C4 -165°; C10-C11-C19-N20 124°; C11-C19-N20-H40 -13°; N2 on C3 equatorial; C8 on C7 equatorial; C11 on C22 axial; N6 on C7 axial; C12 on C11 equatorial; C19 on C11 axial; C3 on C22 equatorial; hydrogen bond N6-H···O21 2.04 Å	0.115
5	H23-N1-N2-C3 96°; N1-N2-C3-C4 51°; C10-C11-C19-N20 -77°; C11-C19-N20-H40 -18°; N2 on C3 equatorial; C8 on C7 equatorial; C11 on C22 axial; N6 on C7 axial; C12 on C11 equatorial; C19 on C11 axial; C3 on C22 equatorial; hydrogen bond N20-H···N6 1.89 Å	0.159

NN[C@@H]1CCNC[C@@H]1S(=O)(=O)Nc1cncnn1:

conformer	shape	ΔE (eV)
1	H19-N1-N2-C3 -33°; N1-N2-C3-C4 37°; C7-C8-S9-O10 -179°; C8-S9-N12-C13 81°; S9-N12-C13-C14 62°; N2 on C3 axial; S9 on C8 equatorial; hydrogen bond N1-H···N18 2.30 Å	0.000
2	H19-N1-N2-C3 -94°; N1-N2-C3-C4 -154°; C7-C8-S9-O10 44°; C8-S9-N12-C13 83°; S9-N12-C13-C14 40°; N2 on C3 equatorial; S9 on C8 axial	0.016
3	H19-N1-N2-C3 95°; N1-N2-C3-C4 71°; C7-C8-S9-O10 -50°; C8-S9-N12-C13 56°; S9-N12-C13-C14 46°; N2 on C3 axial; S9 on C8 equatorial; hydrogen bond N1-H···O10 2.25 Å	0.029
4	H19-N1-N2-C3 -166°; N1-N2-C3-C4 178°; C7-C8-S9-O10 33°; C8-S9-N12-C13 159°; S9-N12-C13-C14 48°; N2 on C3 equatorial; S9 on C8 axial	0.061
5	H19-N1-N2-C3 93°; N1-N2-C3-C4 47°; C7-C8-S9-O10 178°; C8-S9-N12-C13 178°; S9-N12-C13-C14 32°; N2 on C3 equatorial; S9 on C8 axial; hydrogen bond N1-H···O10 2.11 Å; hydrogen bond N12-H···N6 1.97 Å	0.066